Deprotonation enthalpies (calculated, gas phase, 298.15 K, ±0.5 kcal/mol):

CC(=O)ONCC=O

{"ion_formed": "[CH2-]C(=O)ONCC=O", "atom": "C", "deprotonation_enthalpy_kcal_per_mol": 358.7}
{"ion_formed": "CC(=O)O[N-]CC=O", "atom": "N", "deprotonation_enthalpy_kcal_per_mol": 360.5}

CC(=O)ONCCC(=O)O

{"ion_formed": "CC(=O)ONCCC(=O)[O-]", "atom": "O", "deprotonation_enthalpy_kcal_per_mol": 337.4}
{"ion_formed": "[CH2-]C(=O)ONCCC(=O)O", "atom": "C", "deprotonation_enthalpy_kcal_per_mol": 354.6}
{"ion_formed": "CC(=O)ONC[CH-]C(=O)O", "atom": "C", "deprotonation_enthalpy_kcal_per_mol": 359.3}

CC(=O)ONCCCO

{"ion_formed": "[CH2-]C(=O)ONCCCO", "atom": "C", "deprotonation_enthalpy_kcal_per_mol": 357.2}
{"ion_formed": "CC(=O)ONCCC[O-]", "atom": "O", "deprotonation_enthalpy_kcal_per_mol": 364.0}
{"ion_formed": "CC(=O)O[N-]CCCO", "atom": "N", "deprotonation_enthalpy_kcal_per_mol": 364.4}